A molecule relaxed and distorted: calculated positions (Å); atoms in the order of the SMILES, hydrogens last

# CP(C)[C@H]1C[C@H]2CCC[C@@H]1C2

Relaxed:
atom x y z
C1 -3.120 0.514 -0.601
P2 -1.874 -0.498 0.294
C3 -2.200 -2.120 -0.509
C4 -0.382 0.005 -0.666
C5 0.052 1.478 -0.420
C6 1.585 1.426 -0.236
C7 1.964 1.291 1.241
C8 1.198 0.147 1.905
C9 1.186 -1.122 1.051
C10 0.896 -0.827 -0.425
C11 1.964 0.130 -0.959
H12 -4.121 0.220 -0.286
H13 -3.038 0.393 -1.683
H14 -2.987 1.566 -0.351
H15 -1.457 -2.849 -0.187
H16 -2.173 -2.043 -1.598
H17 -3.181 -2.484 -0.204
H18 -0.640 -0.106 -1.726
H19 -0.217 2.097 -1.275
H20 -0.435 1.911 0.457
H21 2.071 2.302 -0.666
H22 1.762 2.225 1.769
H23 3.041 1.113 1.308
H24 0.166 0.456 2.078
H25 1.621 -0.068 2.887
H26 2.159 -1.617 1.106
H27 0.451 -1.822 1.454
H28 0.859 -1.764 -0.983
H29 2.982 -0.196 -0.736
H30 1.868 0.245 -2.041

13.1 kcal/mol higher:
atom x y z
C1 -3.122 0.531 -0.602
P2 -1.919 -0.514 0.290
C3 -2.221 -2.122 -0.481
C4 -0.391 -0.007 -0.697
C5 0.037 1.477 -0.399
C6 1.584 1.442 -0.231
C7 1.984 1.276 1.275
C8 1.206 0.167 1.895
C9 1.174 -1.115 1.067
C10 0.889 -0.828 -0.450
C11 1.995 0.105 -0.936
H12 -4.125 0.209 -0.314
H13 -3.059 0.415 -1.708
H14 -2.988 1.559 -0.371
H15 -1.460 -2.885 -0.168
H16 -2.189 -2.035 -1.596
H17 -3.173 -2.446 -0.190
H18 -0.643 -0.158 -1.678
H19 -0.240 2.128 -1.287
H20 -0.446 1.924 0.453
H21 2.035 2.304 -0.690
H22 1.735 2.232 1.774
H23 3.020 1.109 1.285
H24 0.151 0.464 2.090
H25 1.595 -0.052 2.892
H26 2.144 -1.619 1.098
H27 0.445 -1.806 1.466
H28 0.903 -1.752 -0.967
H29 2.960 -0.189 -0.724
H30 1.867 0.252 -2.052